Computed proton affinities (gas phase, 298.15 K, machine-learned potential, ±1.8 kJ/mol)

**CSCPCCO**

| ion formed | atom | proton affinity (kJ/mol) |
| --- | --- | --- |
| CSC[PH2+]CCO | P | 927 |
| C[SH+]CPCCO | S | 858 |

**CSCPSC**

| ion formed | atom | proton affinity (kJ/mol) |
| --- | --- | --- |
| CSC[PH2+]SC | P | 884 |
| CSPC[SH+]C | S | 860 |

**CSPC[SiH3]**

| ion formed | atom | proton affinity (kJ/mol) |
| --- | --- | --- |
| CS[PH2+]C[SiH3] | P | 890 |
| C[SH+]PC[SiH3] | S | 828 |